**Acidities of methylsulfinylbenzene, CS(=O)c1ccccc1 (calculated, isolated molecules, 298.15 K, ±0.02 eV)**

ion formed,atom,deprotonation enthalpy (eV)
[CH2-]S(=O)c1ccccc1,C,16.044